## Computed geometry (gas phase, Å, at the energy minimum)

28
C13H10FNO3
H 0.048 -2.524 -3.786
H -2.086 0.737 0.315
C -0.097 0.732 1.152
N -0.982 -2.192 -2.029
C -0.253 -1.808 -3.041
C -0.663 1.316 -1.181
O 1.339 -0.179 -4.930
H 1.334 2.178 0.477
H -2.482 -0.294 2.334
C -1.707 -1.014 2.070
C 1.164 1.328 1.126
H 3.160 1.320 1.911
C 0.849 0.349 -3.956
O -1.191 -1.044 -1.260
H 0.978 1.417 -3.741
H -1.983 -1.476 1.123
O -0.302 2.314 -1.756
C -1.163 1.313 0.257
C 1.947 -0.238 2.763
F -1.443 2.612 0.613
H 0.509 -1.671 3.443
C -0.576 -0.007 -1.848
C 2.187 0.851 1.932
C 0.690 -0.830 2.788
C -0.355 -0.359 1.993
H -1.703 -1.789 2.833
C 0.043 -0.417 -2.993
H 2.736 -0.626 3.392
SMILES: Cc1ccccc1[C@@H](F)C(=O)c1oncc1C=O

43
C11H25BN2O4
H -2.262 -0.981 2.558
H 2.208 3.166 -1.374
C 0.672 -0.333 -0.311
H 3.462 1.544 0.613
H -1.727 -2.633 0.701
C 2.555 0.281 2.071
C 2.859 0.633 0.631
C -3.734 -0.058 -0.428
H -3.877 0.995 -0.177
H -3.466 -0.121 -1.484
H 1.118 1.740 -0.005
O 0.796 2.684 -2.689
H 2.849 2.562 -2.919
H 3.493 0.224 2.628
C -3.039 -0.553 1.923
H -2.282 -2.323 -0.946
C -0.620 -0.015 -1.119
B 1.345 -1.723 -0.682
H -1.548 1.130 0.491
H 3.162 0.795 -1.703
N -0.162 -0.445 0.943
C -2.513 -2.168 0.108
H -3.973 -1.076 2.129
H 0.146 0.188 1.672
N 2.187 1.064 -1.670
H 1.662 1.171 3.565
O 1.715 1.298 2.616
H -0.958 -0.828 -1.760
O 2.074 -1.890 -1.820
O 1.169 -2.774 0.154
H -4.687 -0.569 -0.292
C -2.657 -0.688 0.451
H 3.476 -0.175 0.224
H 2.065 -0.694 2.133
H -3.170 0.496 2.198
C -1.357 0.084 0.230
H -0.580 0.905 -1.694
C 1.662 0.839 -0.306
C 2.074 2.420 -2.162
H 0.587 -2.456 0.860
H 0.633 2.026 -3.370
H -3.448 -2.687 0.319
H 2.092 -1.057 -2.305
SMILES: CC(C)(C)[C@@H]1C[C@@](B(O)O)([C@@H](CCO)NCO)N1

43
C11H25BN2O4
H -3.441 3.307 1.109
O 0.736 -0.410 -3.276
H -1.825 -1.311 -1.709
C 3.017 -2.715 -0.212
H -4.319 1.012 1.858
C 1.513 -0.664 -0.317
H 2.954 1.099 2.175
H -1.905 3.014 1.930
O 4.135 0.096 0.798
O -1.355 -1.258 -2.557
H -4.316 1.643 -0.561
H 3.823 -4.488 -0.152
H 3.464 -2.380 0.725
C -2.555 1.383 0.652
C -3.319 1.211 -0.657
H 3.638 -2.332 -1.027
N -1.014 -0.582 0.097
O 2.939 -4.136 -0.257
C -1.137 0.823 0.578
H 4.827 0.762 0.765
H 0.416 -0.703 -4.132
H 2.734 1.586 0.478
H -0.660 1.806 -1.358
H 1.208 -2.558 -1.308
H -3.341 -0.425 1.548
H -2.822 1.708 -1.489
C -2.450 2.867 0.995
C -0.176 1.296 -0.526
C 2.901 0.739 1.146
H -2.797 0.782 2.724
H -0.668 0.946 1.558
C 0.135 -0.203 -0.802
H -0.746 -1.223 0.834
H 0.984 -2.621 0.429
C 1.607 -2.188 -0.362
B -0.171 -0.656 -2.288
H -1.927 3.415 0.209
H 0.664 1.894 -0.185
H 2.249 -0.254 -1.015
H -3.432 0.157 -0.907
H 1.921 -0.923 1.690
C -3.297 0.644 1.764
N 1.810 -0.163 1.033
SMILES: CC(C)(C)[C@@H]1C[C@@](B(O)O)([C@H](CCO)NCO)N1